# Calculated bond lengths and angles (isolated molecules, atoms numbered as in the SMILES, hydrogens last)

## COC[C@H](N)Cc1ccccc1

{"bond": "C1-O2", "length_angstrom": 1.408}
{"bond": "O2-C3", "length_angstrom": 1.412}
{"bond": "C3-C4", "length_angstrom": 1.511}
{"bond": "C4-N5", "length_angstrom": 1.458}
{"bond": "C4-C6", "length_angstrom": 1.528}
{"bond": "C6-C7", "length_angstrom": 1.504}
{"bond": "C7:C8", "length_angstrom": 1.394}
{"bond": "C8:C9", "length_angstrom": 1.392}
{"bond": "C9:C10", "length_angstrom": 1.390}
{"bond": "C10:C11", "length_angstrom": 1.391}
{"bond": "C11:C12", "length_angstrom": 1.390}
{"bond": "C12:C7", "length_angstrom": 1.396}

{"angle": "C1-O2-C3", "value_degrees": 111.7}
{"angle": "O2-C3-C4", "value_degrees": 108.3}
{"angle": "C3-C4-N5", "value_degrees": 108.2}
{"angle": "C3-C4-C6", "value_degrees": 110.2}
{"angle": "N5-C4-C6", "value_degrees": 109.8}
{"angle": "C4-C6-C7", "value_degrees": 112.0}
{"angle": "C6-C7-C8", "value_degrees": 120.9}
{"angle": "C6-C7-C12", "value_degrees": 120.5}
{"angle": "C8-C7-C12", "value_degrees": 118.5}
{"angle": "C7-C8-C9", "value_degrees": 120.8}
{"angle": "C8-C9-C10", "value_degrees": 120.1}
{"angle": "C9-C10-C11", "value_degrees": 119.6}
{"angle": "C10-C11-C12", "value_degrees": 120.1}
{"angle": "C11-C12-C7", "value_degrees": 120.8}

## COC[C@H](N)O

{"bond": "C1-O2", "length_angstrom": 1.410}
{"bond": "O2-C3", "length_angstrom": 1.411}
{"bond": "C3-C4", "length_angstrom": 1.513}
{"bond": "C4-N5", "length_angstrom": 1.430}
{"bond": "C4-O6", "length_angstrom": 1.421}

{"angle": "C1-O2-C3", "value_degrees": 112.0}
{"angle": "O2-C3-C4", "value_degrees": 107.4}
{"angle": "C3-C4-N5", "value_degrees": 109.3}
{"angle": "C3-C4-O6", "value_degrees": 109.7}
{"angle": "N5-C4-O6", "value_degrees": 110.9}

## COCC[C@H](C)N

{"bond": "C1-O2", "length_angstrom": 1.407}
{"bond": "O2-C3", "length_angstrom": 1.415}
{"bond": "C3-C4", "length_angstrom": 1.512}
{"bond": "C4-C5", "length_angstrom": 1.524}
{"bond": "C5-C6", "length_angstrom": 1.517}
{"bond": "C5-N7", "length_angstrom": 1.466}

{"angle": "C1-O2-C3", "value_degrees": 111.3}
{"angle": "O2-C3-C4", "value_degrees": 109.2}
{"angle": "C3-C4-C5", "value_degrees": 113.8}
{"angle": "C4-C5-C6", "value_degrees": 110.4}
{"angle": "C4-C5-N7", "value_degrees": 109.4}
{"angle": "C6-C5-N7", "value_degrees": 108.7}

## COCC[C@H](N)C(=O)O

{"bond": "C1-O2", "length_angstrom": 1.411}
{"bond": "O2-C3", "length_angstrom": 1.419}
{"bond": "C3-C4", "length_angstrom": 1.514}
{"bond": "C4-C5", "length_angstrom": 1.530}
{"bond": "C5-N6", "length_angstrom": 1.466}
{"bond": "C5-C7", "length_angstrom": 1.533}
{"bond": "C7=O8", "length_angstrom": 1.202}
{"bond": "C7-O9", "length_angstrom": 1.332}

{"angle": "C1-O2-C3", "value_degrees": 111.5}
{"angle": "O2-C3-C4", "value_degrees": 109.4}
{"angle": "C3-C4-C5", "value_degrees": 114.3}
{"angle": "C4-C5-N6", "value_degrees": 115.8}
{"angle": "C4-C5-C7", "value_degrees": 110.6}
{"angle": "N6-C5-C7", "value_degrees": 109.5}
{"angle": "C5-C7-O8", "value_degrees": 122.9}
{"angle": "C5-C7-O9", "value_degrees": 114.0}
{"angle": "O8-C7-O9", "value_degrees": 123.1}

## COCC[C@H](N)CC(=O)O

{"bond": "C1-O2", "length_angstrom": 1.412}
{"bond": "O2-C3", "length_angstrom": 1.416}
{"bond": "C3-C4", "length_angstrom": 1.514}
{"bond": "C4-C5", "length_angstrom": 1.532}
{"bond": "C5-N6", "length_angstrom": 1.473}
{"bond": "C5-C7", "length_angstrom": 1.529}
{"bond": "C7-C8", "length_angstrom": 1.520}
{"bond": "C8=O9", "length_angstrom": 1.203}
{"bond": "C8-O10", "length_angstrom": 1.336}

{"angle": "C1-O2-C3", "value_degrees": 111.5}
{"angle": "O2-C3-C4", "value_degrees": 109.7}
{"angle": "C3-C4-C5", "value_degrees": 115.2}
{"angle": "C4-C5-N6", "value_degrees": 114.1}
{"angle": "C4-C5-C7", "value_degrees": 112.0}
{"angle": "N6-C5-C7", "value_degrees": 108.4}
{"angle": "C5-C7-C8", "value_degrees": 114.4}
{"angle": "C7-C8-O9", "value_degrees": 122.4}
{"angle": "C7-C8-O10", "value_degrees": 115.6}
{"angle": "O9-C8-O10", "value_degrees": 122.0}

## COCCC(N)N

{"bond": "C1-O2", "length_angstrom": 1.409}
{"bond": "O2-C3", "length_angstrom": 1.419}
{"bond": "C3-C4", "length_angstrom": 1.513}
{"bond": "C4-C5", "length_angstrom": 1.530}
{"bond": "C5-N6", "length_angstrom": 1.458}
{"bond": "C5-N7", "length_angstrom": 1.463}

{"angle": "C1-O2-C3", "value_degrees": 111.4}
{"angle": "O2-C3-C4", "value_degrees": 109.8}
{"angle": "C3-C4-C5", "value_degrees": 114.5}
{"angle": "C4-C5-N6", "value_degrees": 109.2}
{"angle": "C4-C5-N7", "value_degrees": 109.4}
{"angle": "N6-C5-N7", "value_degrees": 117.1}